Calculated bonds broken and formed (gas phase, 298.15 K, bond dissociation enthalpies in kcal/mol, from a machine-learned potential, ±0.5 kcal/mol):

C=CC=CCC(C)(C)C + chlorine (ClCl) -> C=CC=CCl + CC(C)(C)CCl; broken C-C in C=CC=CCC(C)(C)C 102.4, Cl-Cl in chlorine (ClCl) 57.8; formed C-Cl in C=CC=CCl 95.9, C-Cl in CC(C)(C)CCl 86.1; ΔH 160.2 - 182.0 = -21.8 kcal/mol